Computed bond lengths and angles of CC(=O)O[C@@H](O)CC=O (isolated molecules, atoms numbered as in the SMILES, hydrogens last)

bond: length (Å)
- C1-C2: 1.496
- C2=O3: 1.208
- C2-O4: 1.344
- O4-C5: 1.442
- C5-O6: 1.385
- C5-C7: 1.504
- C7-C8: 1.503
- C8=O9: 1.206

angle: value (degrees)
- C1-C2-O3: 125.5
- C1-C2-O4: 111.6
- O3-C2-O4: 122.9
- C2-O4-C5: 114.1
- O4-C5-O6: 111.3
- O4-C5-C7: 105.9
- O6-C5-C7: 108.6
- C5-C7-C8: 113.6
- C7-C8-O9: 124.3